**Vibrations, computed (isolated molecules, harmonic)**

**CC(C)[C@@H]1CCC[C@H]2N[C@@H](C(F)F)C[C@@H]2CC1, C14H25F2N**

Vibrational wavenumbers, cm⁻¹: 16, 48, 65, 79, 89, 111, 153, 186, 193, 223, 243, 250, 256, 270, 310, 330, 358, 365, 380, 389, 442, 467, 492, 519, 530, 567, 577, 605, 682, 721, 786, 797, 844, 872, 890, 894, 920, 931, 945, 968, 973, 1000, 1004, 1031, 1050, 1061, 1076, 1089, 1103, 1118, 1123, 1134, 1141, 1145, 1150, 1173, 1186, 1188, 1209, 1226, 1247, 1262, 1268, 1283, 1296, 1305, 1319, 1333, 1336, 1342, 1344, 1358, 1366, 1373, 1379, 1387, 1390, 1402, 1405, 1412, 1414, 1418, 1424, 1451, 1459, 1485, 1490, 1492, 1496, 1502, 1504, 1506, 1513, 1518, 1519, 2910, 2998, 3002, 3018, 3019, 3025, 3028, 3028, 3030, 3036, 3037, 3044, 3054, 3055, 3060, 3074, 3076, 3086, 3104, 3104, 3104, 3108, 3109, 3111, 3550
Zero-point energy: 997 kJ/mol
Entropy at 298.15 K (vibrations below 60 cm^-1 counted as 60): 550.3 J/(mol K)
Rotational constants (GHz): 1.064, 0.197, 0.183

**CC(C)[C@@H]1CCC[C@@H]2NCNC[C@@H]2[C@H]1CC[C@@H]1CCCSCC1, C20H38N2S**

Vibrational wavenumbers, cm⁻¹: 18, 28, 32, 52, 56, 83, 114, 122, 129, 149, 184, 185, 194, 198, 229, 232, 241, 246, 275, 290, 299, 306, 331, 342, 348, 364, 384, 398, 422, 436, 448, 478, 489, 517, 531, 538, 563, 596, 634, 655, 658, 711, 750, 773, 777, 786, 803, 806, 830, 846, 874, 880, 890, 898, 919, 933, 936, 948, 961, 974, 982, 989, 992, 1000, 1004, 1025, 1041, 1050, 1051, 1075, 1085, 1095, 1100, 1107, 1113, 1119, 1130, 1138, 1143, 1157, 1165, 1173, 1198, 1199, 1213, 1218, 1222, 1225, 1242, 1252, 1262, 1266, 1275, 1290, 1294, 1308, 1318, 1325, 1332, 1334, 1337, 1340, 1351, 1353, 1361, 1366, 1367, 1375, 1380, 1386, 1388, 1395, 1397, 1399, 1403, 1405, 1408, 1411, 1413, 1422, 1426, 1465, 1481, 1482, 1487, 1488, 1490, 1491, 1494, 1496, 1496, 1503, 1505, 1508, 1508, 1510, 1516, 1516, 1518, 2994, 2997, 3001, 3010, 3018, 3018, 3020, 3023, 3026, 3028, 3031, 3034, 3035, 3041, 3041, 3046, 3048, 3049, 3059, 3060, 3061, 3063, 3067, 3074, 3077, 3083, 3085, 3090, 3096, 3097, 3100, 3102, 3102, 3108, 3111, 3117, 3498, 3503
Zero-point energy: 1487 kJ/mol
Entropy at 298.15 K (vibrations below 60 cm^-1 counted as 60): 667.7 J/(mol K)
Rotational constants (GHz): 0.343, 0.124, 0.099

**CC(C)[C@@H]1CCC[C@@H]2NCNC[C@H]2[C@@H]1CC[C@@H]1CCCSCC1, C20H38N2S**

Vibrational wavenumbers, cm⁻¹: 17, 22, 38, 62, 73, 84, 88, 109, 128, 138, 153, 183, 207, 229, 233, 241, 246, 259, 278, 290, 314, 318, 329, 341, 350, 364, 382, 401, 406, 427, 437, 459, 465, 493, 510, 536, 591, 610, 641, 660, 679, 708, 749, 766, 789, 791, 808, 820, 844, 850, 861, 880, 887, 902, 910, 922, 930, 962, 968, 976, 983, 995, 1000, 1006, 1010, 1018, 1018, 1051, 1063, 1074, 1075, 1087, 1110, 1113, 1117, 1124, 1130, 1141, 1150, 1166, 1169, 1178, 1194, 1198, 1212, 1214, 1222, 1227, 1241, 1251, 1256, 1262, 1282, 1288, 1302, 1316, 1319, 1325, 1329, 1331, 1333, 1342, 1348, 1355, 1364, 1366, 1372, 1380, 1387, 1390, 1393, 1395, 1396, 1399, 1402, 1407, 1411, 1412, 1415, 1425, 1427, 1464, 1477, 1478, 1483, 1488, 1490, 1491, 1492, 1495, 1496, 1500, 1502, 1505, 1507, 1511, 1514, 1518, 1522, 2912, 2988, 2998, 3000, 3006, 3007, 3008, 3009, 3014, 3019, 3026, 3026, 3027, 3027, 3029, 3038, 3045, 3046, 3049, 3052, 3054, 3060, 3063, 3070, 3072, 3072, 3079, 3080, 3097, 3100, 3101, 3102, 3104, 3105, 3106, 3108, 3519, 3531
Zero-point energy: 1486 kJ/mol
Entropy at 298.15 K (vibrations below 60 cm^-1 counted as 60): 667.7 J/(mol K)
Rotational constants (GHz): 0.307, 0.142, 0.119

**CC(C)[C@@H]1CCCC[C@@](C)(/C=N\[C@@]23CCCC[C@@H]2COCN3)C1, C20H36N2O**

Vibrational wavenumbers, cm⁻¹: 34, 37, 49, 71, 82, 103, 132, 153, 163, 182, 191, 201, 214, 221, 232, 244, 255, 274, 295, 314, 332, 346, 354, 359, 366, 394, 396, 405, 418, 451, 453, 471, 485, 500, 518, 520, 557, 581, 618, 656, 680, 692, 782, 799, 807, 812, 834, 845, 860, 864, 883, 886, 919, 923, 924, 937, 943, 947, 958, 974, 976, 988, 1002, 1015, 1017, 1023, 1039, 1062, 1067, 1073, 1090, 1093, 1104, 1110, 1121, 1136, 1142, 1154, 1168, 1181, 1187, 1193, 1202, 1220, 1221, 1243, 1252, 1261, 1264, 1270, 1295, 1297, 1307, 1309, 1321, 1327, 1329, 1341, 1359, 1362, 1372, 1372, 1376, 1385, 1391, 1391, 1395, 1396, 1398, 1400, 1403, 1406, 1411, 1420, 1424, 1478, 1482, 1485, 1486, 1490, 1490, 1492, 1494, 1496, 1500, 1503, 1504, 1506, 1510, 1511, 1514, 1516, 1520, 1530, 1692, 2995, 2999, 3010, 3012, 3015, 3018, 3024, 3025, 3027, 3027, 3028, 3029, 3030, 3033, 3034, 3035, 3039, 3055, 3055, 3060, 3068, 3072, 3073, 3085, 3092, 3095, 3097, 3097, 3103, 3108, 3114, 3121, 3123, 3143, 3154, 3489
Zero-point energy: 1428 kJ/mol
Entropy at 298.15 K (vibrations below 60 cm^-1 counted as 60): 641.2 J/(mol K)
Rotational constants (GHz): 0.431, 0.166, 0.140

**CC(C)[C@@H]1CCCC[C@@H](Cl)C1, C10H19Cl**

Vibrational wavenumbers, cm⁻¹: 61, 81, 129, 132, 205, 222, 231, 250, 263, 276, 337, 373, 391, 431, 459, 509, 534, 599, 679, 769, 808, 848, 875, 887, 896, 929, 968, 972, 988, 1015, 1038, 1044, 1077, 1099, 1142, 1157, 1181, 1197, 1211, 1234, 1250, 1269, 1285, 1312, 1319, 1336, 1360, 1367, 1376, 1388, 1395, 1405, 1409, 1412, 1424, 1430, 1475, 1481, 1490, 1493, 1500, 1504, 1512, 1514, 1515, 3009, 3016, 3020, 3023, 3027, 3030, 3035, 3037, 3047, 3064, 3077, 3082, 3083, 3085, 3092, 3101, 3107, 3110, 3113
Zero-point energy: 723 kJ/mol
Entropy at 298.15 K (vibrations below 60 cm^-1 counted as 60): 446.8 J/(mol K)
Rotational constants (GHz): 1.170, 0.767, 0.546

**CC(C)[C@@H]1CCCC[C@H](Cl)C1, C10H19Cl**

Vibrational wavenumbers, cm⁻¹: 67, 78, 122, 145, 181, 227, 239, 250, 282, 298, 318, 333, 376, 408, 458, 470, 516, 557, 740, 772, 815, 844, 879, 898, 912, 930, 970, 974, 990, 1027, 1038, 1054, 1072, 1110, 1135, 1159, 1185, 1206, 1212, 1220, 1254, 1261, 1293, 1307, 1315, 1334, 1352, 1371, 1374, 1383, 1394, 1402, 1406, 1409, 1416, 1429, 1486, 1488, 1493, 1496, 1498, 1505, 1515, 1516, 1516, 2997, 3010, 3024, 3027, 3028, 3031, 3036, 3036, 3045, 3064, 3070, 3077, 3079, 3091, 3099, 3103, 3107, 3109, 3115
Zero-point energy: 723 kJ/mol
Entropy at 298.15 K (vibrations below 60 cm^-1 counted as 60): 448.8 J/(mol K)
Rotational constants (GHz): 1.103, 0.678, 0.480